Calculated bond strengths (gas phase, 298.15 K, some bonds left out, ±2 kJ/mol)

CCCOC(C)=S:

bond: radicals formed; bond dissociation enthalpy (kJ/mol)
C-O: [CH2]CC + CC([O])=S; 272.6
C-C: [CH2]C + [CH2]OC(C)=S; 374.2
C-C: CCCO[C]=S + [CH3]; 376.4
C-C: [CH3] + [CH2]COC(C)=S; 379.6
C-H: [CH2]C(=S)OCCC + [H]; 383.3
C-O: CCC[O] + C[C]=S; 400.3
C-H: CC[CH]OC(C)=S + [H]; 410.5
C-H: C[CH]COC(C)=S + [H]; 416.5
C-H: [CH2]CCOC(C)=S + [H]; 426.3

COC(O)CC(C)=O:

C-C: CO[CH]O + [CH2]C(C)=O; 358.2
C-O: [CH3] + CC(=O)CC([O])O; 359.4
C-C: COC(O)C[C]=O + [CH3]; 361.1
C-C: [CH2]C(O)OC + C[C]=O; 362.6
C-O: C[O] + CC(=O)C[CH]O; 376.4
C-H: [CH2]C(=O)CC(O)OC + [H]; 403.2
C-H: CO[C](O)CC(C)=O + [H]; 404.3
C-H: COC(O)[CH]C(C)=O + [H]; 405.7
C-H: [CH2]OC(O)CC(C)=O + [H]; 406.8
C-O: CO[CH]CC(C)=O + [OH]; 421.5
O-H: COC([O])CC(C)=O + [H]; 451.7

CC(=O)NCC(C)(C)CO:

C-C: [CH2]NC(C)=O + C[C](C)CO; 363.1
C-C: C[C](CO)CNC(C)=O + [CH3]; 375.5
C-C: C[C](C)CNC(C)=O + [CH2]O; 376.7
C-C: [CH3] + CC(C)(CO)CN[C]=O; 377.2
C-H: CC(=O)NCC(C)(C)[CH]O + [H]; 402.1
C-H: CC(=O)N[CH]C(C)(C)CO + [H]; 405.4
C-H: [CH2]C(=O)NCC(C)(C)CO + [H]; 412.3
C-N: C[C]=O + CC(C)(C[NH])CO; 416.0
C-O: [CH2]C(C)(C)CNC(C)=O + [OH]; 419.1
C-N: CC([NH])=O + [CH2]C(C)(C)CO; 424.1
C-H: [CH2]C(C)(CO)CNC(C)=O + [H]; 428.0
N-H: CC(=O)[N]CC(C)(C)CO + [H]; 452.8
O-H: CC(=O)NCC(C)(C)C[O] + [H]; 456.4

N#CCNC(=O)OCC#N:

C-O: N#CCNC([O])=O + [CH2]C#N; 326.9
C-H: N#C[CH]NC(=O)OCC#N + [H]; 358.8
C-N: [CH2]C#N + N#CCOC([NH])=O; 359.5
C-H: N#C[CH]OC(=O)NCC#N + [H]; 379.8
C-O: N#CCN[C]=O + N#CC[O]; 420.3
C-N: N#CC[NH] + N#CCO[C]=O; 431.3
C-C: [C]#N + [CH2]NC(=O)OCC#N; 460.2
N-H: N#CC[N]C(=O)OCC#N + [H]; 463.6
C-C: [CH2]OC(=O)NCC#N + [C]#N; 477.9

Clc1ccnc(C2CC2)c1:

C-Cl: [Cl] + [c]1ccnc(C2CC2)c1; 402.6
C-H: Clc1ccnc([C]2CC2)c1 + [H]; 424.5
C-H: Clc1c[c]nc(C2CC2)c1 + [H]; 448.5
C-H: Clc1ccnc(C2[CH]C2)c1 + [H]; 461.1
C-C: Clc1c[c]ncc1 + [CH]1CC1; 466.4
C-H: Clc1[c]c(C2CC2)ncc1 + [H]; 480.0
C-H: Clc1[c]cnc(C2CC2)c1 + [H]; 483.7

O=[N+]([O-])C1CCC(c2ccccc2)CC1[N+](=O)[O-]:

C-N: O=[N+]([O-])C1[CH]CC(c2ccccc2)CC1 + O=[N+][O-]; 250.8
C-N: O=[N+][O-] + O=[N+]([O-])C1[CH]CCC(c2ccccc2)C1; 252.3
C-H: O=[N+]([O-])C1CC[C](c2ccccc2)CC1[N+](=O)[O-] + [H]; 379.0
C-H: O=[N+]([O-])C1C[CH]C(c2ccccc2)CC1[N+](=O)[O-] + [H]; 417.2
C-H: O=[N+]([O-])C1[CH]C(c2ccccc2)CCC1[N+](=O)[O-] + [H]; 420.7
C-H: O=[N+]([O-])C1[CH]CC(c2ccccc2)CC1[N+](=O)[O-] + [H]; 421.0
C-C: O=[N+]([O-])C1C[CH]CCC1[N+](=O)[O-] + [c]1ccccc1; 427.5
C-H: O=[N+]([O-])C1CCC(c2[c]cccc2)CC1[N+](=O)[O-] + [H]; 468.2
C-H: O=[N+]([O-])C1CCC(c2c[c]ccc2)CC1[N+](=O)[O-] + [H]; 472.2
C-H: O=[N+]([O-])C1CCC(c2cc[c]cc2)CC1[N+](=O)[O-] + [H]; 473.6